Calculated reaction enthalpies from bond strengths (isolated molecules, 298.15 K, bond dissociation enthalpies in kJ/mol, ±2 kJ/mol)

O=C(CCl)OO + hydrogen ([H][H]) -> O=CCCl + hydrogen peroxide (OO); broken C-O in O=C(CCl)OO 330.5, H-H in hydrogen ([H][H]) 435.4; formed C-H in O=CCCl 373.4, O-H in hydrogen peroxide (OO) 363.8; ΔH 765.9 - 737.2 = 28.7 kJ/mol

CNc1nc([Si](C)(C)COC)cc2cc(C(=O)O)ccc12 + chloromethane (CCl) -> methane (C) + CNc1nc([Si](C)(C)COC)c(Cl)c2cc(C(=O)O)ccc12; broken H-C in CNc1nc([Si](C)(C)COC)cc2cc(C(=O)O)ccc12 476.0, C-Cl in chloromethane (CCl) 349.7; formed H-C in methane (C) 438.0, C-Cl in CNc1nc([Si](C)(C)COC)c(Cl)c2cc(C(=O)O)ccc12 404.2; ΔH 825.7 - 842.2 = -16.5 kJ/mol

C=Cc1cccc(NCC#N)c1 + water (O) -> N#CCO + C=Cc1cccc(N)c1; broken C-N in C=Cc1cccc(NCC#N)c1 265.5, O-H in water (O) 496.4; formed C-O in N#CCO 348.4, N-H in C=Cc1cccc(N)c1 380.2; ΔH 761.9 - 728.6 = 33.3 kJ/mol